A relaxed molecule, calculated positions (Å). Atoms in no particular order

atom,x (Å),y (Å),z (Å)
H1,-0.254,0.910,0.981
H2,-0.768,0.918,-3.745
H3,-0.729,2.406,-1.009
C4,0.937,-1.558,3.306
C5,-0.138,0.312,-1.118
H6,-0.730,-1.581,1.288
C7,0.241,-1.238,0.926
H8,-1.195,2.684,-3.465
H9,-0.059,-1.879,3.583
O10,-2.133,1.292,-2.158
H11,1.683,-1.525,4.087
C12,-0.827,1.522,-1.629
H13,0.571,-1.924,0.143
O14,1.156,0.543,-0.552
C15,-1.091,1.688,-3.056
C16,0.088,0.125,0.312
H17,-0.213,-0.569,-1.749
C18,1.230,-1.224,2.052
H19,2.234,-0.904,1.799

SMILES: C=CC[C@H]1O[C@@H]1[C@H]1CO1